# Bond dissociation enthalpies, computed (gas phase, 298.15 K, machine-learned potential, ±0.5 kcal/mol)

## CC(C)(C)c1cccc(F)c1

bond: radicals formed; bond dissociation enthalpy (kcal/mol)
- C-C: [CH3] + C[C](C)c1cccc(F)c1; 75.9
- C-C: C[C](C)C + Fc1c[c]ccc1; 98.8
- C-F: CC(C)(C)c1c[c]ccc1 + [F]; 126.6
- C-H: [CH2]C(C)(C)c1cccc(F)c1 + [H]; 102.5
- C-H: CC(C)(C)c1[c]ccc(F)c1 + [H]; 112.4
- C-H: CC(C)(C)c1c[c]cc(F)c1 + [H]; 112.7
- C-H: CC(C)(C)c1cc[c]c(F)c1 + [H]; 115.5
- C-H: CC(C)(C)c1[c]c(F)ccc1 + [H]; 113.9

## CC(C)(C)c1cccc(N)c1

- C-C: [CH3] + C[C](C)c1cccc(N)c1; 75.9
- C-C: C[C](C)C + Nc1c[c]ccc1; 97.9
- C-N: CC(C)(C)c1c[c]ccc1 + [NH2]; 103.7
- C-H: [CH2]C(C)(C)c1cccc(N)c1 + [H]; 102.0
- C-H: CC(C)(C)c1[c]ccc(N)c1 + [H]; 112.3
- C-H: CC(C)(C)c1c[c]cc(N)c1 + [H]; 112.2
- C-H: CC(C)(C)c1cc[c]c(N)c1 + [H]; 113.5
- N-H: CC(C)(C)c1cccc([NH])c1 + [H]; 90.3
- C-H: CC(C)(C)c1[c]c(N)ccc1 + [H]; 111.8

## CC(C)c1cccc(-c2ccc(Cl)cc2)c1

- C-C: [CH3] + C[CH]c1cccc(-c2ccc(Cl)cc2)c1; 76.7
- C-C: C[CH]C + Clc1ccc(-c2c[c]ccc2)cc1; 100.9
- C-C: CC(C)c1c[c]ccc1 + Clc1cc[c]cc1; 118.6
- C-Cl: CC(C)c1cccc(-c2cc[c]cc2)c1 + [Cl]; 97.2
- C-H: [CH2]C(C)c1cccc(-c2ccc(Cl)cc2)c1 + [H]; 101.5
- C-H: C[C](C)c1cccc(-c2ccc(Cl)cc2)c1 + [H]; 87.0
- C-H: CC(C)c1[c]ccc(-c2ccc(Cl)cc2)c1 + [H]; 112.4
- C-H: CC(C)c1c[c]cc(-c2ccc(Cl)cc2)c1 + [H]; 112.5
- C-H: CC(C)c1cc[c]c(-c2ccc(Cl)cc2)c1 + [H]; 112.8
- C-H: CC(C)c1cccc(-c2[c]cc(Cl)cc2)c1 + [H]; 112.7
- C-H: CC(C)c1cccc(-c2c[c]c(Cl)cc2)c1 + [H]; 114.3
- C-H: CC(C)c1[c]c(-c2ccc(Cl)cc2)ccc1 + [H]; 111.8

## CC(C)c1cccc(-c2ccccc2)c1

- C-C: [CH3] + C[CH]c1cccc(-c2ccccc2)c1; 76.6
- C-C: C[CH]C + [c]1cccc(-c2ccccc2)c1; 100.8
- C-C: CC(C)c1c[c]ccc1 + [c]1ccccc1; 117.8
- C-H: [CH2]C(C)c1cccc(-c2ccccc2)c1 + [H]; 101.5
- C-H: C[C](C)c1cccc(-c2ccccc2)c1 + [H]; 87.0
- C-H: CC(C)c1[c]ccc(-c2ccccc2)c1 + [H]; 112.3
- C-H: CC(C)c1c[c]cc(-c2ccccc2)c1 + [H]; 112.4
- C-H: CC(C)c1cc[c]c(-c2ccccc2)c1 + [H]; 112.8
- C-H: CC(C)c1cccc(-c2[c]cccc2)c1 + [H]; 112.5
- C-H: CC(C)c1cccc(-c2c[c]ccc2)c1 + [H]; 112.5
- C-H: CC(C)c1cccc(-c2cc[c]cc2)c1 + [H]; 112.9
- C-H: CC(C)c1[c]c(-c2ccccc2)ccc1 + [H]; 111.8

## CC(C)c1cccc(CCO)c1

- C-C: [CH3] + C[CH]c1cccc(CCO)c1; 76.5
- C-C: C[CH]C + OCCc1c[c]ccc1; 100.8
- C-C: CC(C)c1c[c]ccc1 + [CH2]CO; 104.1
- C-C: [CH2]c1cccc(C(C)C)c1 + [CH2]O; 75.8
- C-O: [CH2]Cc1cccc(C(C)C)c1 + [OH]; 96.0
- C-H: [CH2]C(C)c1cccc(CCO)c1 + [H]; 101.6
- C-H: C[C](C)c1cccc(CCO)c1 + [H]; 86.9
- C-H: CC(C)c1[c]ccc(CCO)c1 + [H]; 112.4
- C-H: CC(C)c1c[c]cc(CCO)c1 + [H]; 112.4
- C-H: CC(C)c1cc[c]c(CCO)c1 + [H]; 112.8
- C-H: CC(C)c1cccc([CH]CO)c1 + [H]; 90.3
- C-H: CC(C)c1cccc(C[CH]O)c1 + [H]; 95.4
- O-H: CC(C)c1cccc(CC[O])c1 + [H]; 105.9
- C-H: CC(C)c1[c]c(CCO)ccc1 + [H]; 111.9

## CC(C)c1cccc(N(C)C)c1

- C-C: [CH3] + C[CH]c1cccc(N(C)C)c1; 76.9
- C-C: C[CH]C + CN(C)c1c[c]ccc1; 100.2
- C-N: CC(C)c1c[c]ccc1 + C[N]C; 94.1
- C-N: C[N]c1cccc(C(C)C)c1 + [CH3]; 69.4
- C-H: [CH2]C(C)c1cccc(N(C)C)c1 + [H]; 101.4
- C-H: C[C](C)c1cccc(N(C)C)c1 + [H]; 87.2
- C-H: CC(C)c1[c]ccc(N(C)C)c1 + [H]; 113.1
- C-H: CC(C)c1c[c]cc(N(C)C)c1 + [H]; 112.0
- C-H: CC(C)c1cc[c]c(N(C)C)c1 + [H]; 111.4
- C-H: [CH2]N(C)c1cccc(C(C)C)c1 + [H]; 89.9
- C-H: CC(C)c1[c]c(N(C)C)ccc1 + [H]; 110.5

## CC(C)c1cccc(N)c1

- C-C: [CH3] + C[CH]c1cccc(N)c1; 76.7
- C-C: C[CH]C + Nc1c[c]ccc1; 100.4
- C-N: CC(C)c1c[c]ccc1 + [NH2]; 103.8
- C-H: [CH2]C(C)c1cccc(N)c1 + [H]; 101.5
- C-H: C[C](C)c1cccc(N)c1 + [H]; 86.9
- C-H: CC(C)c1[c]ccc(N)c1 + [H]; 113.0
- C-H: CC(C)c1c[c]cc(N)c1 + [H]; 112.2
- C-H: CC(C)c1cc[c]c(N)c1 + [H]; 113.4
- N-H: CC(C)c1cccc([NH])c1 + [H]; 90.6
- C-H: CC(C)c1[c]c(N)ccc1 + [H]; 112.5

## CC(C)c1cccc(O)c1

- C-C: [CH3] + C[CH]c1cccc(O)c1; 76.6
- C-C: C[CH]C + Oc1c[c]ccc1; 100.7
- C-O: CC(C)c1c[c]ccc1 + [OH]; 111.3
- C-H: [CH2]C(C)c1cccc(O)c1 + [H]; 101.6
- C-H: C[C](C)c1cccc(O)c1 + [H]; 87.0
- C-H: CC(C)c1[c]ccc(O)c1 + [H]; 113.1
- C-H: CC(C)c1c[c]cc(O)c1 + [H]; 112.5
- C-H: CC(C)c1cc[c]c(O)c1 + [H]; 113.5
- O-H: CC(C)c1cccc([O])c1 + [H]; 87.2
- C-H: CC(C)c1[c]c(O)ccc1 + [H]; 112.7